Calculated positions (Å), relaxed positions (Å), forces (kcal/mol/Å, ±0.2) and work on the way back, half of force times distance (kcal/mol), a distorted molecule. Atoms in the order of the SMILES, hydrogens last

C/N=C(\CC(C)=O)CC(=O)OC

atom x y z x0 y0 z0 Fx Fy Fz work
C1 -0.436 1.319 -2.967 -0.345 1.301 -2.894 32.9 -103.4 63.8 4.8
N2 -0.088 1.712 -1.575 -0.031 1.829 -1.574 106.8 150.5 -241.3 11.7
C3 -0.488 1.279 -0.597 -0.487 1.226 -0.554 -128.8 -155.4 193.4 8.2
C4 -1.361 0.032 -0.625 -1.345 -0.014 -0.563 -22.6 -25.5 82.9 3.0
C5 -0.360 -1.330 -0.502 -0.514 -1.292 -0.515 -412.0 14.1 127.6 31.2
C6 -1.111 -2.581 -0.043 -1.221 -2.513 0.000 -109.0 118.5 86.2 11.9
O7 0.609 -1.302 -0.941 0.643 -1.307 -0.872 378.4 6.7 -151.7 1.2
C8 -0.171 1.729 0.814 -0.111 1.764 0.810 46.5 73.3 -23.5 2.7
C9 0.509 0.651 1.599 0.561 0.677 1.611 10.3 42.9 -25.8 0.7
O10 -0.079 -0.190 2.155 -0.030 -0.228 2.155 -51.0 -72.0 50.3 0.1
O11 1.801 0.714 1.557 1.886 0.797 1.600 71.3 47.0 -2.3 4.9
C12 2.645 -0.205 2.257 2.589 -0.294 2.211 -17.6 -44.2 -143.0 5.7
H13 0.036 0.190 -3.046 0.020 0.279 -3.002 -31.6 56.4 -2.8 2.7
H14 -1.506 1.251 -3.160 -1.422 1.312 -3.086 4.0 8.3 -2.7 0.3
H15 0.170 1.872 -3.603 0.137 1.923 -3.642 8.4 29.4 -29.7 1.2
H16 -2.049 0.078 0.351 -2.029 -0.016 0.286 27.8 -10.7 -49.6 2.4
H17 -2.003 -0.092 -1.505 -1.948 -0.064 -1.472 7.9 1.1 4.4 0.3
H18 -0.592 -3.403 -0.185 -0.620 -3.398 -0.183 50.8 -93.3 -18.7 -1.0
H19 -1.390 -2.430 1.118 -1.372 -2.382 1.071 27.4 -8.7 -52.0 1.3
H20 -2.201 -2.555 -0.387 -2.202 -2.616 -0.464 39.7 -6.7 -7.6 0.5
H21 -1.087 2.058 1.343 -1.012 2.057 1.350 12.5 -6.2 -7.7 0.4
H22 0.564 2.646 0.616 0.548 2.615 0.674 -36.2 -41.8 19.7 1.5
H23 2.411 -1.165 1.697 2.383 -1.211 1.666 28.5 17.0 9.7 -0.9
H24 3.681 0.015 2.331 3.639 -0.034 2.143 12.3 20.2 -18.3 1.0
H25 2.326 -0.456 3.125 2.284 -0.408 3.248 -57.0 -17.5 138.8 9.3

Sum of the work: 105.1 kcal/mol. Energy above the relaxed shape: 103.0 kcal/mol